## Vibrations of CSC1(OC[C@H]2CC[C@H](C#Cc3c[nH]nn3)C2)Cc2nonc2C1, C16H19N5O2S (computed, gas phase, harmonic)

Frequencies (harmonic, cm-1): 6, 16, 23, 39, 52, 62, 68, 91, 108, 133, 151, 155, 158, 174, 200, 232, 263, 276, 283, 317, 329, 359, 373, 402, 413, 464, 478, 510, 527, 543, 578, 579, 603, 629, 666, 671, 683, 720, 725, 726, 743, 802, 808, 815, 819, 842, 864, 877, 894, 912, 926, 958, 974, 979, 981, 983, 991, 1006, 1017, 1025, 1044, 1048, 1062, 1093, 1100, 1102, 1119, 1127, 1154, 1172, 1193, 1206, 1220, 1239, 1251, 1262, 1268, 1270, 1289, 1303, 1309, 1311, 1325, 1335, 1339, 1347, 1356, 1380, 1393, 1404, 1432, 1465, 1472, 1478, 1491, 1493, 1494, 1495, 1513, 1521, 1566, 1588, 1661, 2316, 3021, 3046, 3050, 3051, 3055, 3058, 3063, 3066, 3074, 3075, 3105, 3105, 3119, 3141, 3146, 3148, 3154, 3293, 3672
Zero-point energy: 900 kJ/mol
Entropy at 298.15 K (vibrations below 60 cm^-1 counted as 60): 653.7 J/(mol K)
Rotational constants (GHz): 0.433, 0.119, 0.101